Computed enthalpies of homolysis (isolated molecules, 298.15 K, ±2 kJ/mol):

OCCc1ccnnc1:

bond: radicals formed; enthalpy of homolysis (kJ/mol)
C-H: OCCc1[c]cnnc1 + [H] (hydrogen atom); 465.8
C-H: OCCc1c[c]nnc1 + [H] (hydrogen atom); 455.0
C-H: OCCc1[c]nncc1 + [H] (hydrogen atom); 452.1
O-H: [O]CCc1ccnnc1 + [H] (hydrogen atom); 441.6
C-C: [CH2]CO + [c]1ccnnc1; 430.9
C-H: O[CH]Cc1ccnnc1 + [H] (hydrogen atom); 398.3
C-O: [OH] (hydroxyl radical) + [CH2]Cc1ccnnc1; 397.5
C-H: OC[CH]c1ccnnc1 + [H] (hydrogen atom); 375.9
C-C: [CH2]O + [CH2]c1ccnnc1; 316.4

COc1c[nH]c(OC)c1:

C-H: COc1[c]c(OC)[nH]c1 + [H] (hydrogen atom); 507.8
C-H: COc1[c][nH]c(OC)c1 + [H] (hydrogen atom); 469.7
C-O: COc1c[c][nH]c1 + C[O] (methoxy radical); 449.0
C-O: C[O] (methoxy radical) + COc1c[c]c[nH]1; 436.5
C-H: [CH2]Oc1cc(OC)c[nH]1 + [H] (hydrogen atom); 411.6
C-H: [CH2]Oc1c[nH]c(OC)c1 + [H] (hydrogen atom); 407.4
N-H: COC1=C[N]C(OC)=C1 + [H] (hydrogen atom); 319.8
C-O: [CH3] (methyl radical) + COc1cc([O])c[nH]1; 225.8
C-O: COc1c[nH]c([O])c1 + [CH3] (methyl radical); 183.5